**Isomers (calculated, isolated molecules, 298.15 K)**

C10H13BrFN (±0.02 eV):

{"isomer": "NCCC[C@@H](Br)c1ccc(F)cc1", "relative_enthalpy_ev": 0.115}
{"isomer": "NC[C@@H](Br)CCc1ccc(F)cc1", "relative_enthalpy_ev": 0.000}

C8H12ClF3O2 (±0.01 eV):

{"isomer": "CC(C)[C@@H](O)[C@]1(OC(F)(F)F)C[C@H]1Cl", "relative_enthalpy_ev": 0.098}
{"isomer": "CC(C)[C@@H](O)[C@@]1(OC(F)(F)F)C[C@@H]1Cl", "relative_enthalpy_ev": 0.044}
{"isomer": "CC(C)[C@@H](O)[C@]1(OC(F)(F)F)C[C@@H]1Cl", "relative_enthalpy_ev": 0.026}
{"isomer": "CC(C)[C@@H](O)[C@@]1(OC(F)(F)F)C[C@H]1Cl", "relative_enthalpy_ev": 0.000}

C4H4BrCl (±0.007 eV):

{"isomer": "Cl/C=C/C=C/Br", "relative_enthalpy_ev": 0.048}
{"isomer": "Cl/C=C\\C=C\\Br", "relative_enthalpy_ev": 0.030}
{"isomer": "Cl/C=C/C=C\\Br", "relative_enthalpy_ev": 0.027}
{"isomer": "Cl/C=C\\C=C/Br", "relative_enthalpy_ev": 0.000}